# Tautomers, computed (gas phase, 298.15 K, ±1.5 to 4 kJ/mol)

{"tautomer_a": "N#CC[SiH2]C=[N+]([O-])O", "tautomer_b": "N#CC[SiH2]C[N+](=O)[O-]", "delta_h_a_to_b_kj_per_mol": -45, "delta_g_a_to_b_kj_per_mol": -45, "b_at_equilibrium": ">99"}
{"tautomer_a": "C=C(O)NCC(C)OC(O)=CC=C(O)O", "tautomer_b": "CC(=O)NCC(C)OC(=O)CCC(=O)O", "delta_h_a_to_b_kj_per_mol": -304, "delta_g_a_to_b_kj_per_mol": -307, "b_at_equilibrium": ">99"}
{"tautomer_a": "CC(=O)NCC(C)OC(=O)CC=C(O)O", "tautomer_b": "CC(=O)NCC(C)OC(=O)CCC(=O)O", "delta_h_a_to_b_kj_per_mol": -101, "delta_g_a_to_b_kj_per_mol": -99, "b_at_equilibrium": ">99"}
{"tautomer_a": "C=C(O)NCC(C)OC(=O)CC=C(O)O", "tautomer_b": "CC(=O)NCC(C)OC(=O)CCC(=O)O", "delta_h_a_to_b_kj_per_mol": -214, "delta_g_a_to_b_kj_per_mol": -217, "b_at_equilibrium": ">99"}
{"tautomer_a": "CC(O)=NCC(C)OC(O)=CC=C(O)O", "tautomer_b": "CC(=O)NCC(C)OC(=O)CCC(=O)O", "delta_h_a_to_b_kj_per_mol": -255, "delta_g_a_to_b_kj_per_mol": -258, "b_at_equilibrium": ">99"}
{"tautomer_a": "C=C(O)C=CCC=C(O)OC", "tautomer_b": "COC(=O)CC=CCC(C)=O", "delta_h_a_to_b_kj_per_mol": -141, "delta_g_a_to_b_kj_per_mol": -141, "b_at_equilibrium": ">99"}
{"tautomer_a": "COC(=O)CC=CC=C(C)O", "tautomer_b": "COC(=O)CC=CCC(C)=O", "delta_h_a_to_b_kj_per_mol": -24, "delta_g_a_to_b_kj_per_mol": -24, "b_at_equilibrium": ">99"}
{"tautomer_a": "C=C(O)CC=CC=C(O)OC", "tautomer_b": "COC(=O)CC=CCC(C)=O", "delta_h_a_to_b_kj_per_mol": -139, "delta_g_a_to_b_kj_per_mol": -137, "b_at_equilibrium": ">99"}
{"tautomer_a": "C=C(O)CC=CCC(=O)OC", "tautomer_b": "COC(=O)CC=CCC(C)=O", "delta_h_a_to_b_kj_per_mol": -40, "delta_g_a_to_b_kj_per_mol": -43, "b_at_equilibrium": ">99"}
{"tautomer_a": "NN1CCC(O)C=C1O", "tautomer_b": "NN1CCC(O)CC1=O", "delta_h_a_to_b_kj_per_mol": -82, "delta_g_a_to_b_kj_per_mol": -85, "b_at_equilibrium": ">99"}
{"tautomer_a": "CC(C)COC(O)C(=N)C=O", "tautomer_b": "CC(C)COC(=O)C(N)C=O", "delta_h_a_to_b_kj_per_mol": -89, "delta_g_a_to_b_kj_per_mol": -89, "b_at_equilibrium": ">99"}
{"tautomer_a": "CC(C)COC(=O)C(=N)CO", "tautomer_b": "CC(C)COC(=O)C(N)C=O", "delta_h_a_to_b_kj_per_mol": -15, "delta_g_a_to_b_kj_per_mol": -17, "b_at_equilibrium": ">99"}
{"tautomer_a": "CC(C)COC(=O)C(N)=CO", "tautomer_b": "CC(C)COC(=O)C(N)C=O", "delta_h_a_to_b_kj_per_mol": 6, "delta_g_a_to_b_kj_per_mol": 5, "b_at_equilibrium": 10}
{"tautomer_a": "CCC(O)=Nc1cccc(C)c1", "tautomer_b": "CCC(=O)Nc1cccc(C)c1", "delta_h_a_to_b_kj_per_mol": -45, "delta_g_a_to_b_kj_per_mol": -47, "b_at_equilibrium": ">99"}
{"tautomer_a": "CC=C(O)Nc1cccc(C)c1", "tautomer_b": "CCC(=O)Nc1cccc(C)c1", "delta_h_a_to_b_kj_per_mol": -98, "delta_g_a_to_b_kj_per_mol": -99, "b_at_equilibrium": ">99"}
{"tautomer_a": "COCCn1nnc(C#N)c1C(C#N)Sc1nc[nH]n1", "tautomer_b": "COCCn1nnc(C#N)c1C(C#N)Sc1ncn[nH]1", "delta_h_a_to_b_kj_per_mol": -13, "delta_g_a_to_b_kj_per_mol": -10, "b_at_equilibrium": 98}
{"tautomer_a": "COCCn1nnc(C#N)c1C(C#N)Sc1nnc[nH]1", "tautomer_b": "COCCn1nnc(C#N)c1C(C#N)Sc1ncn[nH]1", "delta_h_a_to_b_kj_per_mol": -21, "delta_g_a_to_b_kj_per_mol": -19, "b_at_equilibrium": ">99"}
{"tautomer_a": "C=CC=CC(O)=CC(F)F", "tautomer_b": "C=CC=CC(=O)CC(F)F", "delta_h_a_to_b_kj_per_mol": -35, "delta_g_a_to_b_kj_per_mol": -37, "b_at_equilibrium": ">99"}